## Conformers, calculated (gas phase, atoms numbered as in the SMILES, hydrogens last, ±0.1 kcal/mol)

### CC(C)/C(=C/n1cccc1NS(=O)(=O)c1ccccn1)CN

| conformer | shape | relative energy (kcal/mol) |
| --- | --- | --- |
| 1 | C1-C2-C4-C5 9°; C4-C5-N6-C7 121°; C9-C10-N11-S12 75°; C10-N11-S12-O13 -48°; N11-S12-C15-C16 -97°; hydrogen bond N11-H···N22 1.83 Å | 0.00 |
| 2 | C1-C2-C4-C5 105°; C4-C5-N6-C7 -71°; C9-C10-N11-S12 84°; C10-N11-S12-O13 -178°; N11-S12-C15-C16 129° | 2.41 |
| 3 | C1-C2-C4-C5 -126°; C4-C5-N6-C7 137°; C9-C10-N11-S12 106°; C10-N11-S12-O13 145°; N11-S12-C15-C16 120°; hydrogen bond N11-H···N22 2.08 Å | 4.29 |
| 4 | C1-C2-C4-C5 -110°; C4-C5-N6-C7 137°; C9-C10-N11-S12 106°; C10-N11-S12-O13 14°; N11-S12-C15-C16 116°; hydrogen bond N11-H···N22 2.07 Å | 4.53 |
| 5 | C1-C2-C4-C5 119°; C4-C5-N6-C7 -168°; C9-C10-N11-S12 55°; C10-N11-S12-O13 -179°; N11-S12-C15-C16 128°; hydrogen bond N11-H···N22 1.76 Å | 7.78 |

### CC(C)/C(=C\n1cccc1NS(=O)(=O)c1ccccn1)CN

| conformer | shape | relative energy (kcal/mol) |
| --- | --- | --- |
| 1 | C1-C2-C4-C5 -108°; C4-C5-N6-C7 63°; C9-C10-N11-S12 -85°; C10-N11-S12-O13 -50°; N11-S12-C15-C16 -129° | 0.00 |
| 2 | C1-C2-C4-C5 -127°; C4-C5-N6-C7 100°; C9-C10-N11-S12 94°; C10-N11-S12-O13 -175°; N11-S12-C15-C16 128° | 0.23 |
| 3 | C1-C2-C4-C5 36°; C4-C5-N6-C7 -99°; C9-C10-N11-S12 -58°; C10-N11-S12-O13 -167°; N11-S12-C15-C16 130° | 3.02 |
| 4 | C1-C2-C4-C5 134°; C4-C5-N6-C7 49°; C9-C10-N11-S12 95°; C10-N11-S12-O13 155°; N11-S12-C15-C16 -134° | 3.91 |
| 5 | C1-C2-C4-C5 86°; C4-C5-N6-C7 72°; C9-C10-N11-S12 91°; C10-N11-S12-O13 20°; N11-S12-C15-C16 112° | 4.78 |

### CC(C)/C(=N/O)c1nccnc1F

| conformer | shape | relative energy (kcal/mol) |
| --- | --- | --- |
| 1 | C1-C2-C4-N5 -126°; C4-N5-O6-H21 -177°; C2-C4-C7-N8 69° | 0.00 |
| 2 | C1-C2-C4-N5 116°; C4-N5-O6-H21 -178°; C2-C4-C7-N8 74° | 0.02 |
| 3 | C1-C2-C4-N5 30°; C4-N5-O6-H21 177°; C2-C4-C7-N8 -57° | 0.79 |
| 4 | C1-C2-C4-N5 38°; C4-N5-O6-H21 177°; C2-C4-C7-N8 -53° | 0.83 |

### CC(C)/C(=N\O)c1nccnc1F

| conformer | shape | relative energy (kcal/mol) |
| --- | --- | --- |
| 1 | C1-C2-C4-N5 86°; C4-N5-O6-H21 179°; C2-C4-C7-N8 47° | 0.00 |
| 2 | C1-C2-C4-N5 64°; C4-N5-O6-H21 -180°; C2-C4-C7-N8 35° | 0.92 |
| 3 | C1-C2-C4-N5 -155°; C4-N5-O6-H21 178°; C2-C4-C7-N8 -78° | 1.22 |
| 4 | C1-C2-C4-N5 61°; C4-N5-O6-H21 -179°; C2-C4-C7-N8 -125° | 2.38 |

### CC(C)C(=N\OP(C)C)/C(Cc1csc(O)c1)=N/OC#N

| conformer | shape | relative energy (kcal/mol) |
| --- | --- | --- |
| 1 | C1-C2-C4-N5 136°; C4-N5-O6-P7 -177°; N5-O6-P7-C8 50°; C2-C4-C10-C11 145°; C4-C10-C11-C12 -80° | 0.00 |
| 2 | C1-C2-C4-N5 137°; C4-N5-O6-P7 -179°; N5-O6-P7-C8 49°; C2-C4-C10-C11 145°; C4-C10-C11-C12 -77° | 0.71 |
| 3 | C1-C2-C4-N5 135°; C4-N5-O6-P7 -179°; N5-O6-P7-C8 -87°; C2-C4-C10-C11 148°; C4-C10-C11-C12 -76° | 1.22 |

### CC(C)C(=N\OP(C)C)/C(Cc1csc(O)c1)=N\OC#N

| conformer | shape | relative energy (kcal/mol) |
| --- | --- | --- |
| 1 | C1-C2-C4-N5 63°; C4-N5-O6-P7 180°; N5-O6-P7-C8 172°; C2-C4-C10-C11 121°; C4-C10-C11-C12 -60° | 0.00 |
| 2 | C1-C2-C4-N5 -64°; C4-N5-O6-P7 -179°; N5-O6-P7-C8 177°; C2-C4-C10-C11 -121°; C4-C10-C11-C12 56° | 1.13 |
| 3 | C1-C2-C4-N5 68°; C4-N5-O6-P7 179°; N5-O6-P7-C8 179°; C2-C4-C10-C11 108°; C4-C10-C11-C12 -49° | 1.65 |